Isomers, calculated (gas phase, 298.15 K):

**C8H10OS (±0.5 kcal/mol)**

isomer                        relative enthalpy (kcal/mol)
C/C=C(\O)Cc1cccs1             0.0
C#C/C=C/OCC(=C)SC             64.4
CC#C[C@@H]1C=C([S@@](C)=O)C1  76.8
C#C/C(=C/[S@@](C)=O)C1CC1     76.8

**C13H21N5O4 (±0.9 kcal/mol)**

isomer                                                    relative enthalpy (kcal/mol)
COC[C@@H](C)[C@](C(N)=O)(C(=O)Nc1nccnn1)C(C)(C)O          0.0
COc1nccnc1CN[C@@]1(C)N[C@H](/C=N/O)OC[C@H]1OC             57.4
C[C@@H](CN(O)CCO)[C@@]12OCC[C@@H]1O[C@H]2/N=C/c1cn[nH]n1  77.4
ON[C@@]12CCNC[C@@]13CCO[C@H]3CC[C@H]2[C@@H](O)c1nnon1     91.8

**C11H10O (±0.2 kcal/mol)**

isomer                 relative enthalpy (kcal/mol)
C=C/C=C(/C=O)c1ccccc1  0.0
C=C/C=C(\C=O)c1ccccc1  2.7

**C13H21O4P (±0.3 kcal/mol)**

isomer                                              relative enthalpy (kcal/mol)
CP(C)[C@@H]1OC[C@@H](C=O)[C@@H]1C(=O)[C@H]1CCCCO1   0.0
CP(C)[C@@H]1OC[C@@H](C=O)[C@H]1C(=O)[C@H]1CCCCO1    0.4
CP(C)[C@@H]1OC[C@@H](C=O)[C@H]1C(=O)[C@@H]1CCCCO1   0.5
CP(C)[C@@H]1OC[C@@H](C=O)[C@@H]1C(=O)[C@@H]1CCCCO1  1.1

**C12H12F2O (±0.2 kcal/mol)**

isomer                       relative enthalpy (kcal/mol)
C=C(/C=C/c1ccc(OC)cc1)C(F)F  0.0
C=C(/C=C\c1ccc(OC)cc1)C(F)F  4.3

**C8H6FNO2 (±0.5 kcal/mol)**

isomer                  relative enthalpy (kcal/mol)
NC(=O)C(=O)c1ccc(F)cc1  0.0
NC(=O)c1cc(F)cc(C=O)c1  1.1
O=C(O)/C=C/c1cc(F)ccn1  8.7
CC(=O)c1ccc(F)nc1C=O    18.3

**C8H9FN2O (±0.2 kcal/mol)**

isomer                 relative enthalpy (kcal/mol)
Nc1ccc(C/C(F)=N/O)cc1  0.0
Nc1ccc(C/C(F)=N\O)cc1  1.0

**C3H3BrFN (±0.16 kcal/mol)**

isomer        relative enthalpy (kcal/mol)
F/N=C/C=C\Br  0.0
F/N=C/C=C/Br  0.2
F/N=C\C=C/Br  0.3
F/N=C\C=C\Br  0.5